Computed electron affinities of radicals (gas phase, 298.15 K, ±0.02 eV)

{"radical": "C[Si](C)(C)C1C[N]CN1", "anion": "C[Si](C)(C)C1C[N-]CN1", "electron_affinity_ev": 0.925}
{"radical": "C[Si](C)(C)C1CNC[N]1", "anion": "C[Si](C)(C)C1CNC[N-]1", "electron_affinity_ev": 0.943}
{"radical": "CC[CH]C(=O)N(C)CCC(C)=O", "anion": "CC[CH-]C(=O)N(C)CCC(C)=O", "electron_affinity_ev": 1.575}
{"radical": "CCCC(=O)N(C)C[CH]C(C)=O", "anion": "CCCC(=O)N(C)C[CH-]C(C)=O", "electron_affinity_ev": 2.174}
{"radical": "[CH2]C(=O)CCN(C)C(=O)CCC", "anion": "[CH2-]C(=O)CCN(C)C(=O)CCC", "electron_affinity_ev": 2.178}
{"radical": "[CH2]C(=O)Oc1cnc(C(C)C)nc1", "anion": "[CH2-]C(=O)Oc1cnc(C(C)C)nc1", "electron_affinity_ev": 2.493}
{"radical": "[CH2]S(=O)(=O)c1cc(C(=O)OC)ccn1", "anion": "[CH2-]S(=O)(=O)c1cc(C(=O)OC)ccn1", "electron_affinity_ev": 2.523}
{"radical": "NCc1cnccc1C([O])=O", "anion": "NCc1cnccc1C(=O)[O-]", "electron_affinity_ev": 4.118}